Vibrations (calculated, gas phase, harmonic):

CCOc1ncsc1CN, C6H10N2OS

Vibrational wavenumbers, cm⁻¹: 38, 60, 70, 120, 150, 227, 238, 258, 318, 340, 402, 449, 523, 594, 701, 723, 743, 791, 819, 834, 884, 910, 919, 1024, 1096, 1109, 1138, 1180, 1187, 1237, 1288, 1305, 1365, 1392, 1402, 1404, 1425, 1440, 1488, 1494, 1508, 1530, 1594, 1667, 3051, 3054, 3058, 3099, 3105, 3133, 3138, 3237, 3495, 3578
Zero-point energy: 102.0 kcal/mol
Entropy at 298.15 K (vibrations below 60 cm^-1 counted as 60): 432.9 J/(mol K)
Rotational constants (GHz): 1.637, 0.862, 0.590

CN(C)N[C@@H](C(=O)O)C(F)F, C5H10F2N2O2

Vibrational wavenumbers, cm⁻¹: 34, 67, 72, 93, 144, 174, 257, 264, 271, 297, 360, 391, 431, 478, 529, 570, 609, 706, 757, 812, 870, 915, 941, 977, 1044, 1069, 1108, 1119, 1146, 1180, 1206, 1255, 1262, 1276, 1288, 1337, 1396, 1410, 1434, 1447, 1467, 1490, 1493, 1501, 1514, 1522, 1843, 2963, 2972, 3091, 3097, 3100, 3145, 3146, 3149, 3412, 3500
Zero-point energy: 104.9 kcal/mol
Entropy at 298.15 K (vibrations below 60 cm^-1 counted as 60): 446.7 J/(mol K)
Rotational constants (GHz): 1.286, 0.894, 0.631